Geometry (calculated, isolated molecules, Å, at the energy minimum)

O=C1N[C@H](Oc2ccccc2)[C@@H]1OC(F)(F)F, C10H8F3NO3

Rotational constants (GHz): 0.794, 0.277, 0.226

25
O=C1N[C@H](Oc2ccccc2)[C@@H]1OC(F)(F)F
H 3.820 1.185 -1.321
H -0.305 2.488 1.060
C 0.606 2.224 0.543
C 1.875 0.567 -0.674
O -0.370 0.133 0.181
H 1.981 -0.416 -1.109
H 1.505 -2.124 0.582
F -4.381 -0.203 0.790
F -4.270 -1.952 -0.462
C -1.527 -1.991 0.080
O -2.540 -1.326 0.788
H 1.562 4.109 0.840
H -0.078 -1.113 -1.423
F -3.191 -0.185 -1.010
C 2.820 2.754 -0.257
C 1.654 3.120 0.414
C -0.295 -1.149 -0.356
C -0.534 -2.762 0.976
C -3.579 -0.921 0.034
C 0.718 0.947 -0.003
H -1.931 -2.611 -0.718
C 2.922 1.482 -0.798
O -0.612 -3.618 1.804
H 3.636 3.454 -0.356
N 0.517 -2.090 0.395

O=C1N[C@H](S)[C@H]1C1CCC1, C7H11NOS

Rotational constants (GHz): 1.970, 0.735, 0.618

21
O=C1N[C@H](S)[C@H]1C1CCC1
C 0.206 -0.774 0.620
H 0.729 2.130 -2.506
H -1.731 1.065 -1.287
H -0.403 1.749 -0.324
C 0.295 1.154 -2.308
C -0.022 -0.354 -0.810
O 1.727 1.009 1.615
H -0.649 0.714 3.192
C -1.034 -0.789 1.557
C 1.199 0.088 -1.650
H -0.168 0.776 -3.218
H 0.783 -1.698 0.681
C 0.747 0.313 1.567
C -0.660 1.027 -1.100
N -0.368 0.225 2.358
S -1.492 -2.322 2.386
H -0.576 -1.135 -1.335
H -0.253 -2.635 2.787
H 1.951 0.549 -1.011
H -1.948 -0.438 1.076
H 1.667 -0.656 -2.290